Enthalpies of isomers (computed, gas phase, 298.15 K)

C11H12O (±0.9 kJ/mol)

isomer	ΔH relative to the lowest isomer listed (kJ/mol)
C#C[C@H]1C=C[C@H](CC(C)=O)C=C1	1
C#C[C@H]1C=C[C@@H](CC(C)=O)C=C1	0

C6H6F2N4O2S (±1 kJ/mol)

isomer	ΔH relative to the lowest isomer listed (kJ/mol)
CC(=O)/C(O)=C(/F)[C@@H](F)Sc1nnn[nH]1	6
CC(=O)/C(O)=C(\F)[C@@H](F)Sc1nnn[nH]1	0

C6H13NOS (±0.8 kJ/mol)

isomer	ΔH relative to the lowest isomer listed (kJ/mol)
CN[C@@H]1CCS[C@H]1OC	7
CN[C@@H]1CCS[C@@H]1OC	0

C6H3N3 (±1.7 kJ/mol)

isomer	ΔH relative to the lowest isomer listed (kJ/mol)
C#Cc1cc(C#N)[nH]n1	182
C#Cc1cc(C#N)n[nH]1	175
C#Cc1c[nH]c(C#N)n1	137
C#Cc1nc(C#N)c[nH]1	128
N#CC#Cc1c[nH]cn1	122
N#Cc1ccc(C#N)[nH]1	0